Reaction enthalpies from bond strengths (calculated, gas phase, 298.15 K, bond dissociation enthalpies in kcal/mol, machine-learned potential, ±0.5 kcal/mol)

CC(CC(N)=O)C(C)(C)C + chlorine (ClCl) → CC(CCl)C(C)(C)C + NC(=O)Cl; broken C-C in CC(CC(N)=O)C(C)(C)C 87.0, Cl-Cl in chlorine (ClCl) 57.8; formed C-Cl in CC(CCl)C(C)(C)C 84.3, C-Cl in NC(=O)Cl 84.4; ΔH 144.8 - 168.7 = -23.9 kcal/mol

C=CCC=CCSC + chloromethane (CCl) → CCC=CCSC + vinyl chloride (C=CCl); broken C-C in C=CCC=CCSC 85.6, C-Cl in chloromethane (CCl) 83.6; formed C-C in CCC=CCSC 74.9, C-Cl in vinyl chloride (C=CCl) 94.6; ΔH 169.2 - 169.5 = -0.3 kcal/mol

CCCC(=O)CBr + hydrogen peroxide (OO) → CC(O)CC(=O)CBr + water (O); broken C-H in CCCC(=O)CBr 99.2, O-O in hydrogen peroxide (OO) 50.1; formed C-O in CC(O)CC(=O)CBr 97.4, H-O in water (O) 118.6; ΔH 149.3 - 216.0 = -66.7 kcal/mol

CC(=N)P(C)C + water (O) → CC(=NO)P(C)C + hydrogen ([H][H]); broken N-H in CC(=N)P(C)C 85.0, O-H in water (O) 118.6; formed N-O in CC(=NO)P(C)C 58.8, H-H in hydrogen ([H][H]) 104.1; ΔH 203.6 - 162.9 = 40.7 kcal/mol